Calculated conformers (isolated molecules, atoms numbered as in the SMILES, hydrogens last, ±0.1 kcal/mol)

c1ccc(Sc2ccnnc2)cc1

conformer	shape	relative energy (kcal/mol)
1	C3-C4-S5-C6 89°; C4-S5-C6-C7 1°	0.00
2	C3-C4-S5-C6 96°; C4-S5-C6-C7 180°	0.44

c1ccc(Sc2ncncc2COc2nncs2)cc1

conformer	shape	relative energy (kcal/mol)
1	C3-C4-S5-C6 88°; C4-S5-C6-N7 13°; C10-C11-C12-O13 114°; C11-C12-O13-C14 -75°; C12-O13-C14-N15 -5°	0.00
2	C3-C4-S5-C6 -100°; C4-S5-C6-N7 11°; C10-C11-C12-O13 111°; C11-C12-O13-C14 173°; C12-O13-C14-N15 4°	0.59
3	C3-C4-S5-C6 106°; C4-S5-C6-N7 -34°; C10-C11-C12-O13 48°; C11-C12-O13-C14 70°; C12-O13-C14-N15 3°	1.17
4	C3-C4-S5-C6 -57°; C4-S5-C6-N7 134°; C10-C11-C12-O13 -80°; C11-C12-O13-C14 -172°; C12-O13-C14-N15 3°	1.59
5	C3-C4-S5-C6 -45°; C4-S5-C6-N7 94°; C10-C11-C12-O13 -112°; C11-C12-O13-C14 71°; C12-O13-C14-N15 10°	2.24

c1ccc2[nH]c(C[C@@H]3CCc4scnc4C3)cc2c1

conformer	shape	relative energy (kcal/mol)
1	N5-C6-C7-C8 -64°; C6-C7-C8-C9 -64°	0.00
2	N5-C6-C7-C8 -60°; C6-C7-C8-C9 -53°	0.19
3	N5-C6-C7-C8 59°; C6-C7-C8-C9 179°	0.43
4	N5-C6-C7-C8 104°; C6-C7-C8-C9 -62°	0.58

c1ccc2[nH]c(Oc3cccc4ccccc34)cc2c1

conformer	shape	relative energy (kcal/mol)
1	N5-C6-O7-C8 179°; C6-O7-C8-C9 97°	0.00
2	N5-C6-O7-C8 80°; C6-O7-C8-C9 10°	0.01
3	N5-C6-O7-C8 -174°; C6-O7-C8-C9 -98°	0.01
4	N5-C6-O7-C8 -147°; C6-O7-C8-C9 32°	0.46
5	N5-C6-O7-C8 24°; C6-O7-C8-C9 -113°	1.29

c1ccc2c(C[C@@H](S[C@H]3CCCO3)C3CCCC3)cccc2c1

conformer	shape	relative energy (kcal/mol)
1	C4-C5-C6-C7 75°; C5-C6-C7-S8 65°; C6-C7-S8-C9 -98°; C7-S8-C9-C10 -180°; C6-C7-C14-C15 -65°	0.00
2	C4-C5-C6-C7 75°; C5-C6-C7-S8 62°; C6-C7-S8-C9 -95°; C7-S8-C9-C10 -177°; C6-C7-C14-C15 175°	0.58
3	C4-C5-C6-C7 74°; C5-C6-C7-S8 65°; C6-C7-S8-C9 -95°; C7-S8-C9-C10 -178°; C6-C7-C14-C15 62°	1.82
4	C4-C5-C6-C7 74°; C5-C6-C7-S8 63°; C6-C7-S8-C9 -93°; C7-S8-C9-C10 -171°; C6-C7-C14-C15 -55°	1.83
5	C4-C5-C6-C7 72°; C5-C6-C7-S8 59°; C6-C7-S8-C9 73°; C7-S8-C9-C10 170°; C6-C7-C14-C15 -178°	2.22

c1ccc2c(C[C@@]34CC[C@@H]3CNC4)cccc2c1

conformer	shape	relative energy (kcal/mol)
1	C4-C5-C6-C7 92°; C5-C6-C7-C8 -44°	0.00
2	C4-C5-C6-C7 91°; C5-C6-C7-C8 -43°	0.13
3	C4-C5-C6-C7 -96°; C5-C6-C7-C8 66°	0.46
4	C4-C5-C6-C7 89°; C5-C6-C7-C8 -158°	0.60
5	C4-C5-C6-C7 172°; C5-C6-C7-C8 71°	0.74